Computed conformers of NC(=O)c1cccc(Br)c1O (isolated molecules, atoms numbered as in the SMILES, hydrogens last, ±0.1 kcal/mol)

| conformer | shape | ΔE (kcal/mol) |
| --- | --- | --- |
| 1 | H12-N1-C2-O3 -165°; N1-C2-C4-C5 8°; C8-C10-O11-H17 177°; hydrogen bond O11-H···O3 1.66 Å | 0.00 |
| 2 | H12-N1-C2-O3 0°; N1-C2-C4-C5 -180°; C8-C10-O11-H17 0° | 2.57 |
| 3 | H12-N1-C2-O3 144°; N1-C2-C4-C5 151°; C8-C10-O11-H17 175° | 6.71 |
| 4 | H12-N1-C2-O3 -164°; N1-C2-C4-C5 53°; C8-C10-O11-H17 1° | 8.00 |

17
NC(=O)c1cccc(Br)c1O conformer 1, 0.00 kcal/mol
N 1.6989 2.1038 0.7014
C 0.7637 1.7087 -0.1937
O 0.4481 2.4507 -1.1267
C 0.1349 0.3801 -0.0060
C 0.3535 -0.3992 1.1364
C -0.2217 -1.6478 1.2725
C -1.0327 -2.1438 0.2523
C -1.2700 -1.3833 -0.8759
Br -2.3721 -2.0532 -2.2429
C -0.7081 -0.1060 -1.0265
O -0.9882 0.5896 -2.1264
H 2.1349 1.4526 1.3234
H 2.1813 2.9587 0.4906
H 0.9602 -0.0178 1.9453
H -0.0501 -2.2362 2.1610
H -1.4889 -3.1192 0.3353
H -0.5436 1.4624 -2.0200

17
NC(=O)c1cccc(Br)c1O conformer 2, 2.57 kcal/mol
N 1.6616 1.2768 1.8374
C 1.1710 0.0289 1.6737
O 1.4334 -0.8761 2.4473
C 0.2726 -0.2254 0.4892
C -0.2089 -1.5291 0.3709
C -1.0452 -1.9090 -0.6662
C -1.4219 -0.9737 -1.6216
C -0.9499 0.3228 -1.5134
Br -1.4528 1.6117 -2.8065
C -0.1059 0.7204 -0.4737
O 0.3439 1.9989 -0.3914
H 2.2541 1.4291 2.6322
H 1.4446 2.0194 1.2008
H 0.1021 -2.2314 1.1301
H -1.4045 -2.9247 -0.7353
H -2.0727 -1.2383 -2.4416
H -0.0213 2.4998 -1.1320

17
NC(=O)c1cccc(Br)c1O conformer 3, 6.71 kcal/mol
N -2.3246 -1.2759 0.3695
C -1.9127 0.0424 0.2129
O -2.6929 0.9644 0.2933
C -0.4510 0.2395 -0.0073
C -0.0665 1.3534 -0.7560
C 1.2681 1.6115 -1.0087
C 2.2400 0.7590 -0.4917
C 1.8699 -0.3321 0.2757
Br 3.1952 -1.4566 0.9968
C 0.5239 -0.6118 0.5345
O 0.2446 -1.6758 1.3187
H -1.8614 -1.9579 -0.2119
H -3.3285 -1.3683 0.3927
H -0.8451 2.0031 -1.1285
H 1.5600 2.4669 -1.5990
H 3.2890 0.9417 -0.6722
H -0.7081 -1.7035 1.4810

17
NC(=O)c1cccc(Br)c1O conformer 4, 8.00 kcal/mol
N 1.9240 1.3940 1.5376
C 1.7632 0.1815 0.9289
O 2.5941 -0.6983 0.9843
C 0.5041 0.0651 0.1202
C 0.2037 1.0191 -0.8470
C -0.9199 0.8939 -1.6558
C -1.7657 -0.1931 -1.4863
C -1.4745 -1.1364 -0.5119
Br -2.6326 -2.6090 -0.2542
C -0.3447 -1.0336 0.3012
O -0.0546 -1.9228 1.2682
H 1.1322 1.9927 1.6774
H 2.7067 1.4851 2.1609
H 0.8765 1.8554 -0.9777
H -1.1340 1.6318 -2.4143
H -2.6466 -0.3154 -2.0988
H -0.7318 -2.6101 1.2673